## Conformers of C#CCCOC(=S)CCF, calculated (gas phase, atoms numbered as in the SMILES, hydrogens last, ±0.4 kJ/mol)

conformer: shape | ΔE (kJ/mol)
1: C2-C3-C4-O5 -180°; C3-C4-O5-C6 179°; C4-O5-C6-S7 1°; O5-C6-C8-C9 113°; C6-C8-C9-F10 -63° | 0.00
2: C2-C3-C4-O5 65°; C3-C4-O5-C6 179°; C4-O5-C6-S7 0°; O5-C6-C8-C9 115°; C6-C8-C9-F10 -65° | 0.82
3: C2-C3-C4-O5 64°; C3-C4-O5-C6 -175°; C4-O5-C6-S7 -2°; O5-C6-C8-C9 -74°; C6-C8-C9-F10 178° | 1.97
4: C2-C3-C4-O5 -65°; C3-C4-O5-C6 -179°; C4-O5-C6-S7 0°; O5-C6-C8-C9 -46°; C6-C8-C9-F10 -61° | 2.16
5: C2-C3-C4-O5 -60°; C3-C4-O5-C6 -83°; C4-O5-C6-S7 -6°; O5-C6-C8-C9 -63°; C6-C8-C9-F10 -65° | 2.67